Computed acidities (isolated molecules, 298.15 K, from a machine-learned potential, ±2 kJ/mol)

CC(=O)NCOCOCN:

ion formed,atom,deprotonation enthalpy (kJ/mol)
CC(=O)[N-]COCOCN,N,1470.9
[CH2-]C(=O)NCOCOCN,C,1534.2

CC(=O)NCOCOC[N+](=O)[O-]:

ion formed,atom,deprotonation enthalpy (kJ/mol)
CC(=O)NCOCO[CH-][N+](=O)[O-],C,1429.2
CC(=O)[N-]COCOC[N+](=O)[O-],N,1455.2
[CH2-]C(=O)NCOCOC[N+](=O)[O-],C,1522.5

CC(=O)OCOCOCBr:

ion formed,atom,deprotonation enthalpy (kJ/mol)
[CH2-]C(=O)OCOCOCBr,C,1505.8